## Computed acidities (gas phase, 298.15 K, machine-learned potential, ±2 kJ/mol)

### CCc1c[nH]c(NC(C)=O)n1

| ion formed | atom | deprotonation enthalpy (kJ/mol) |
| --- | --- | --- |
| CCc1c[nH]c([N-]C(C)=O)n1 | N | 1435.4 |
| CCc1c[n-]c(NC(C)=O)n1 | N | 1436.9 |
| [CH2-]C(=O)Nc1nc(CC)c[nH]1 | C | 1509.1 |

### COC(=O)CNc1cccc(Br)c1

| ion formed | atom | deprotonation enthalpy (kJ/mol) |
| --- | --- | --- |
| COC(=O)C[N-]c1cccc(Br)c1 | N | 1483.3 |
| COC(=O)[CH-]Nc1cccc(Br)c1 | C | 1495.9 |

### CC(C)(C)CC=Cc1cccc(O)c1

| ion formed | atom | deprotonation enthalpy (kJ/mol) |
| --- | --- | --- |
| CC(C)(C)CC=Cc1cccc([O-])c1 | O | 1450.7 |

### CN(C)c1ccnc(S)n1

| ion formed | atom | deprotonation enthalpy (kJ/mol) |
| --- | --- | --- |
| CN(C)c1ccnc([S-])n1 | S | 1436.9 |

### C#Cc1cccc(C(=O)OCC(=O)O)c1

| ion formed | atom | deprotonation enthalpy (kJ/mol) |
| --- | --- | --- |
| C#Cc1cccc(C(=O)OCC(=O)[O-])c1 | O | 1397.7 |
| C#Cc1cccc(C(=O)O[CH-]C(=O)O)c1 | C | 1496.9 |
| [C-]#Cc1cccc(C(=O)OCC(=O)O)c1 | C | 1520.3 |

### CC(C)c1cc(F)[nH]n1

| ion formed | atom | deprotonation enthalpy (kJ/mol) |
| --- | --- | --- |
| CC(C)c1cc(F)[n-]n1 | N | 1441.0 |